# Tautomers (calculated, gas phase, 298.15 K, ±0.4 to 0.9 kcal/mol)

| tautomer A | tautomer B | ΔH (A to B) (kcal/mol) | ΔG (A to B) (kcal/mol) |
| --- | --- | --- | --- |
| O=C(NCF)c1cccc(F)c1 | OC(=NCF)c1cccc(F)c1 | 10.7 | 11.0 |
| C=C(C)COC(=O)CCOC | C=C(C)COC(O)=CCOC | 23.5 | 24.5 |
| O=CC1CCCCC1c1ccccc1 | OC=C1CCCCC1c1ccccc1 | 8.5 | 8.7 |
| S=C(Cc1cccs1)OCc1ccc(Cl)cc1 | SC(=Cc1cccs1)OCc1ccc(Cl)cc1 | 12.4 | 11.8 |
| CC(=O)Nc1ccc2nc(O)[nH]c2c1 | CC(=O)Nc1ccc2[nH]c(O)nc2c1 | 1.1 | 1.1 |
| CC(=O)Nc1ccc2nc(O)[nH]c2c1 | CC(O)=Nc1ccc2[nH]c(=O)[nH]c2c1 | -0.5 | -0.3 |
| CC(=O)Nc1ccc2nc(O)[nH]c2c1 | CC(O)=Nc1ccc2nc(O)[nH]c2c1 | 11.3 | 11.7 |
| CC(=O)Nc1ccc2nc(O)[nH]c2c1 | CC(O)=Nc1ccc2[nH]c(O)nc2c1 | 10.8 | 11.2 |
| NC(=O)CC=NCC(=O)O | NC(=O)C=CNCC(=O)O | -1.9 | -1.9 |
| NC(=O)CC=NCC(=O)O | N=C(O)C=CNC=C(O)O | 34.1 | 34.4 |
| NC(=O)CC=NCC(=O)O | N=C(O)C=CNCC(=O)O | 10.4 | 10.4 |
| NC(=O)CC=NCC(=O)O | NC(=O)C=CNC=C(O)O | 18.8 | 18.6 |
| O=[N+]([O-])CC=Cc1cccc(F)c1 | [O-][N+](O)=CC=Cc1cccc(F)c1 | 5.1 | 5.4 |
| COC(Cl)NC(=O)c1ccccc1 | COC(Cl)N=C(O)c1ccccc1 | 10.0 | 10.6 |
| C#CC(F)(F)C1c2c(cccc2[Si](C)(C)C)NC1(S)C=NO | C#CC(F)(F)C1c2c(cccc2[Si](C)(C)C)NC1(S)CN=O | 16.3 | 16.4 |
| CNS(=O)(=O)c1nc(S(C)(=O)=O)n(CC=O)n1 | CNS(=O)(=O)c1nc(S(C)(=O)=O)n(C=CO)n1 | 3.3 | 3.4 |
| COCC(=O)Nc1cccc(C(F)(F)F)c1 | COC=C(O)Nc1cccc(C(F)(F)F)c1 | 25.2 | 25.2 |
| COCC(=O)Nc1cccc(C(F)(F)F)c1 | COCC(O)=Nc1cccc(C(F)(F)F)c1 | 14.0 | 14.0 |
| CS(=O)(=O)CC(=S)Br | CS(=O)(=O)C=C(S)Br | 2.5 | 2.7 |